Calculated proton affinities (isolated molecules, 298.15 K, ±2 kJ/mol)

CC(=O)CC(=O)OCCO

ion formed,atom,proton affinity (kJ/mol)
CC(=O)CC(=[OH+])OCCO,O,879.6
CC(=O)CC(=O)OCC[OH2+],O,871.1

CN(C)C1CCN(CO)C1

ion formed,atom,proton affinity (kJ/mol)
C[NH+](C)C1CCN(CO)C1,N,978.4
CN(C)C1CC[NH+](CO)C1,N,970.9

COC(=O)C1C=C1C(C)=O

ion formed,atom,proton affinity (kJ/mol)
COC(=[OH+])C1C=C1C(C)=O,O,880.5
COC(=O)C1C=C1C(C)=[OH+],O,876.2